# Calculated reaction enthalpies from bond strengths (isolated molecules, 298.15 K, bond dissociation enthalpies in kJ/mol, machine-learned potential, ±3 kJ/mol)

COC(=O)CNC(=O)c1cccc([N+](=O)[O-])c1 + methane (C) -> COC(=O)CNC(=O)c1cccc(C)c1 + O=[NH+][O-]: ΔH 17 kJ/mol
  broken: C-N in COC(=O)CNC(=O)c1cccc([N+](=O)[O-])c1 306, C-H in methane (C) 438
  formed: C-C in COC(=O)CNC(=O)c1cccc(C)c1 433, N-H in O=[NH+][O-] 294

C#CCCC(=O)C(O)c1ccc(C#N)cc1 + hydrogen fluoride (F) -> N#Cc1ccc(C(O)C(=O)F)cc1 + ethylacetylene (C#CCC): ΔH 7 kJ/mol
  broken: C-C in C#CCCC(=O)C(O)c1ccc(C#N)cc1 371, F-H in hydrogen fluoride (F) 570
  formed: C-F in N#Cc1ccc(C(O)C(=O)F)cc1 506, C-H in ethylacetylene (C#CCC) 428